Bond lengths and angles of C=C/C=C(\CC(=O)O)C(=O)OC, calculated (isolated molecules, atoms numbered as in the SMILES, hydrogens last)

bond	length (Å)
C1=C2	1.340
C2-C3	1.449
C3=C4	1.348
C4-C5	1.506
C5-C6	1.523
C6=O7	1.200
C6-O8	1.339
C4-C9	1.478
C9=O10	1.219
C9-O11	1.330
O11-C12	1.435
C1-H13	1.079
C1-H14	1.082
C2-H15	1.082
C3-H16	1.083
C5-H17	1.090
C5-H18	1.084
O8-H19	0.974
C12-H20	1.086
C12-H21	1.083
C12-H22	1.086

angle	value (degrees)
C1-C2-C3	121.7
C2-C3-C4	125.4
C3-C4-C5	124.3
C3-C4-C9	120.4
C5-C4-C9	115.2
C4-C5-C6	112.7
C5-C6-O7	122.9
C5-C6-O8	115.4
O7-C6-O8	121.7
C4-C9-O10	122.5
C4-C9-O11	114.8
O10-C9-O11	122.6
C9-O11-C12	114.7